Reaction enthalpies from bond strengths (calculated, isolated molecules, 298.15 K, bond dissociation enthalpies in kcal/mol, from a machine-learned potential, ±0.5 kcal/mol)

NC(=O)C1COC(C2CC2)C1 + N → NC(=O)C1COC(N)C1 + C1CC1
Broken: C-C in NC(=O)C1COC(C2CC2)C1 95.8, N-H in N 107.2
Formed: C-N in NC(=O)C1COC(N)C1 88.6, C-H in C1CC1 108.7
ΔH = 203.0 - 197.3 = 5.7 kcal/mol

C#CCC(=O)OOC(C)=O + CCl → CCC(=O)OOC(C)=O + C#CCl
Broken: C-C in C#CCC(=O)OOC(C)=O 118.6, C-Cl in CCl 83.6
Formed: C-C in CCC(=O)OOC(C)=O 87.4, C-Cl in C#CCl 109.6
ΔH = 202.2 - 197.0 = 5.2 kcal/mol

Cc1ccc2ccc(C(C)C)nc2c1 + F → CC(C)F + Cc1ccc2cccnc2c1
Broken: C-C in Cc1ccc2ccc(C(C)C)nc2c1 96.8, F-H in F 136.3
Formed: C-F in CC(C)F 115.3, C-H in Cc1ccc2cccnc2c1 106.0
ΔH = 233.1 - 221.3 = 11.8 kcal/mol

CCCC(C)(C)C1CC1 + O → CC(C)(CCO)C1CC1 + C
Broken: C-C in CCCC(C)(C)C1CC1 88.8, O-H in O 118.6
Formed: C-O in CC(C)(CCO)C1CC1 93.8, C-H in C 104.7
ΔH = 207.4 - 198.5 = 8.9 kcal/mol

CCCCCCOC + O → CCCCCCO + CO
Broken: C-O in CCCCCCOC 85.3, O-H in O 118.6
Formed: C-O in CCCCCCO 94.0, O-H in CO 104.7
ΔH = 203.9 - 198.7 = 5.2 kcal/mol